Deprotonation enthalpies, computed (gas phase, 298.15 K, machine-learned potential, ±0.4 kcal/mol):

Cc1snnc1CO

ion formed	atom	deprotonation enthalpy (kcal/mol)
Cc1snnc1C[O-]	O	361.6

ClC1CCCNC1

ion formed	atom	deprotonation enthalpy (kcal/mol)
ClC1CCC[N-]C1	N	380.6